Distorted molecules: computed forces (eV/Å, ±0.009) and positions (Å); atoms in the order of the SMILES, hydrogens last

N=C(Cc1ccc(Cl)cc1)C(F)F:

Energy above the relaxed shape: 0.417 eV

atom	Fx (eV/Å)	Fy (eV/Å)	Fz (eV/Å)	x (Å)	y (Å)	z (Å)
N1	0.617	-0.279	-0.232	-1.872	0.001	-1.342
C2	-1.398	-0.002	-0.069	-0.774	-0.533	-1.729
C3	1.442	3.320	-0.119	0.503	-0.660	-1.007
C4	0.281	1.424	0.018	0.497	-0.024	0.356
C5	-0.636	-2.131	-0.840	0.796	1.373	0.515
C6	-0.010	-0.364	1.911	0.712	1.963	1.731
C7	0.330	0.945	-1.389	0.371	1.182	2.871
Cl8	-0.043	-0.032	0.205	0.330	1.947	4.407
C9	-0.304	-0.085	2.832	0.085	-0.151	2.712
C10	0.129	-0.174	-1.448	0.147	-0.738	1.487
C11	-3.195	0.834	-0.649	-0.784	-1.184	-3.085
F12	1.412	0.317	-0.738	0.125	-0.623	-3.866
F13	0.544	-0.810	0.143	-0.550	-2.495	-2.988
H14	0.045	0.029	-0.048	-1.768	0.379	-0.398
H15	0.617	-2.319	0.109	0.776	-1.652	-0.958
H16	-1.069	-0.794	0.752	1.309	-0.136	-1.640
H17	0.252	0.335	-0.488	1.035	1.948	-0.349
H18	-0.028	0.499	0.005	0.979	2.987	1.876
H19	0.128	0.263	-0.949	-0.163	-0.714	3.638
H20	-0.172	-0.802	0.080	-0.085	-1.767	1.367
H21	1.056	-0.171	0.915	-1.783	-1.047	-3.611

C=C(F)[C@H]1CO1:

Energy above the relaxed shape: 1.929 eV

atom	Fx (eV/Å)	Fy (eV/Å)	Fz (eV/Å)	x (Å)	y (Å)	z (Å)
C1	-0.796	1.522	12.298	-0.237	-1.812	0.194
C2	-0.766	2.387	-0.154	-0.283	-0.632	0.809
F3	-0.312	-1.119	-2.054	-0.190	-0.366	2.186
C4	0.902	-2.391	1.446	-0.546	0.702	0.054
C5	3.025	1.146	-3.281	0.581	1.259	-0.634
O6	0.148	1.021	0.784	-0.488	0.511	-1.348
H7	-0.136	-0.267	0.504	-0.030	-2.668	0.807
H8	1.304	-1.111	-11.248	-0.062	-1.973	-0.669
H9	-0.469	0.069	-0.272	-1.256	1.356	0.532
H10	-2.757	1.672	0.772	1.637	0.662	-0.759
H11	-0.142	-2.930	1.205	0.625	2.418	-0.992

O=CC/C=C\COP(=O)(O)O:

Energy above the relaxed shape: 10.028 eV

atom	Fx (eV/Å)	Fy (eV/Å)	Fz (eV/Å)	x (Å)	y (Å)	z (Å)
O1	0.349	-1.223	1.551	0.605	-1.230	1.872
C2	-1.267	0.193	9.567	1.658	-0.989	1.311
C3	1.278	-9.110	-12.796	1.643	-0.798	0.055
C4	-3.494	14.094	-4.549	0.631	-1.608	-0.802
C5	9.094	2.607	6.757	-0.524	-0.990	-1.738
C6	2.627	-5.336	-5.117	-0.639	0.575	-1.689
O7	-8.906	1.565	-1.723	-1.315	1.277	-0.872
P8	-0.220	-3.558	11.232	-1.100	1.539	0.499
O9	2.228	2.013	0.643	0.319	1.493	0.728
O10	1.552	0.336	3.272	-2.211	2.566	0.968
O11	-5.185	6.921	-2.687	-1.562	0.177	1.647
H12	0.425	-0.328	0.690	2.547	-0.680	1.846
H13	-1.504	2.836	1.473	2.626	-1.683	-0.440
H14	1.534	5.926	-2.261	1.778	0.059	-0.344
H15	-1.859	-11.176	2.499	0.415	-2.457	-0.619
H16	-3.970	-2.932	-0.752	-1.392	-1.443	-1.732
H17	4.609	0.415	-0.911	0.174	1.162	-1.701
H18	-1.323	0.938	-2.655	-1.053	0.691	-2.614
H19	-0.594	-0.434	-4.067	-2.079	2.655	2.046
H20	4.628	-3.744	-0.162	-0.882	-0.375	1.605

C=C[C@H](N/C=C/CC(C)=O)C(=O)O:

Energy above the relaxed shape: 5.721 eV

atom	Fx (eV/Å)	Fy (eV/Å)	Fz (eV/Å)	x (Å)	y (Å)	z (Å)
C1	-4.221	-3.555	-4.431	-2.846	-2.951	-1.274
C2	-2.035	-2.096	-0.977	-2.370	-2.506	-0.160
C3	7.356	-1.624	2.134	-1.380	-1.543	-0.126
N4	-6.709	9.257	1.043	-1.775	-0.509	0.581
C5	6.565	0.542	1.395	-1.049	0.648	0.883
C6	-4.775	-3.186	-0.510	0.419	0.510	0.953
C7	3.589	5.641	0.533	1.232	1.540	1.446
C8	-1.217	-7.701	-6.687	2.436	1.914	0.486
C9	-2.084	7.044	4.213	3.314	2.985	0.559
O10	-1.258	3.687	5.590	2.642	1.100	-0.620
C11	-0.016	-0.973	-3.477	-0.614	-1.243	-1.379
O12	1.672	-1.723	2.668	-1.026	-0.509	-2.295
O13	-1.218	3.699	-2.890	0.497	-2.158	-1.522
H14	1.507	1.534	0.981	-3.676	-3.784	-1.324
H15	1.261	0.656	1.445	-2.788	-2.734	-2.374
H16	0.242	-0.028	1.224	-2.850	-2.899	0.695
H17	-0.759	0.003	-1.736	-0.573	-1.952	0.645
H18	1.183	-2.180	1.030	-2.614	0.024	0.099
H19	0.505	-3.310	-1.020	-1.483	1.737	1.214
H20	-1.100	1.705	0.278	0.934	-0.490	0.702
H21	0.402	-0.778	0.349	0.645	2.511	1.406
H22	-1.389	-1.097	-1.285	1.784	1.640	2.477
H23	1.073	-2.521	0.421	2.698	4.022	0.248
H24	0.305	-0.881	-1.850	3.427	3.337	1.681
H25	1.774	-0.769	-1.164	4.191	3.107	0.034
H26	-0.651	-1.343	2.728	0.837	-1.807	-2.458